Isomers, computed (isolated molecules, 298.15 K)

C7H10F3N5O2 (±1.1 kJ/mol)

isomer	ΔH relative to the lowest isomer listed (kJ/mol)
N[C@@]1(NO)CC[C@H](OC(F)(F)F)c2[nH]nnc21	0
N[C@@]1(NO)CC[C@@H](OC(F)(F)F)c2[nH]nnc21	6

C9H15F3N2O3S (±1.2 kJ/mol)

isomer	ΔH relative to the lowest isomer listed (kJ/mol)
CC(=O)N[C@@H]1CC[C@H](S(N)(=O)=O)[C@@H](C(F)(F)F)C1	0
CC(=O)N[C@@H]1CC[C@H](S(N)(=O)=O)[C@H](C(F)(F)F)C1	4
CC(=O)N[C@@H]1CC[C@@H](S(N)(=O)=O)[C@H](C(F)(F)F)C1	5
CC(=O)N[C@@H]1CC[C@@H](S(N)(=O)=O)[C@@H](C(F)(F)F)C1	11

C8H18S (±1.7 kJ/mol)

isomer	ΔH relative to the lowest isomer listed (kJ/mol)
CC(C)(C)CC(C)(C)S	0
CSCCCC(C)(C)C	4

C8H17BO3 (±2 kJ/mol)

isomer	ΔH relative to the lowest isomer listed (kJ/mol)
OCC[C@@H]1CCC[C@@H](B(O)O)C1	0
OC[C@@H](B(O)O)C1CCCCC1	6
OCC[C@H]1CC[C@H](B(O)O)CC1	9
CCO[C@@H]1CCC[C@H](B(O)O)C1	15
COC1(B(O)O)CCCCCC1	69

C12H13N5O3 (±1.3 kJ/mol)

isomer	ΔH relative to the lowest isomer listed (kJ/mol)
N[C@@H](OCC(=O)O[C@@H]1Cc2ccccc21)c1nn[nH]n1	0
N[C@@H](OCC(=O)O[C@H]1Cc2ccccc21)c1nn[nH]n1	0

C9H12FN (±2 kJ/mol)

isomer	ΔH relative to the lowest isomer listed (kJ/mol)
CC(C)(C)c1cccc(F)n1	0
CC(C)(C)c1ccnc(F)c1	9
CC(C)(C)c1ccc(F)nc1	15
CC(C)(C)c1cc(F)ccn1	21
CC(C)(C)c1ccc(F)cn1	31
CC(C)(C)c1ncccc1F	35
CC(C)(C)c1cnccc1F	36
CC(C)(C)c1ccncc1F	40
CC(C)(C)c1cncc(F)c1	41
CC(C)c1cccnc1CF	45
CN(C)c1ccc(CF)cc1	90
FCc1ccc(C2CCC2)[nH]1	133

C4H2F2S (±1.4 kJ/mol)

isomer	ΔH relative to the lowest isomer listed (kJ/mol)
Fc1cscc1F	0
Fc1ccc(F)s1	22

C9H14O2 (±0.9 kJ/mol)

isomer	ΔH relative to the lowest isomer listed (kJ/mol)
CC(=O)OC/C=C/CC1CC1	0
CC(=O)OC/C=C\CC1CC1	5